Calculated tautomeric equilibria (gas phase, 298.15 K, ±2 kJ/mol)

tautomer A	tautomer B	ΔH (A to B) (kJ/mol)	ΔG (A to B) (kJ/mol)
C=CCOC(O)=CCl	C=CCOC(=O)CCl	-96.0	-97.9
NCC1CC=C(O)C(C(F)(F)F)C1	NCC1CCC(=O)C(C(F)(F)F)C1	-37.2	-37.7
NCC1CCC(O)=C(C(F)(F)F)C1	NCC1CCC(=O)C(C(F)(F)F)C1	-27.0	-27.4
NC(O)=CC=CC=CO	NC(=O)CC=CCC=O	-98.4	-97.4
N=C(O)CC=CC=CO	NC(=O)CC=CCC=O	-71.5	-71.7
N=C(O)CC=CCC=O	NC(=O)CC=CCC=O	-55.2	-54.5
NC(O)=CC=CCC=O	NC(=O)CC=CCC=O	-82.7	-84.6
CC(=O)Oc1cccc(C(=O)NC=C(N)O)c1	CC(=O)Oc1cccc(C(=O)NCC(N)=O)c1	-83.2	-85.1
C=C(O)Oc1cccc(C(=O)NCC(=N)O)c1	CC(=O)Oc1cccc(C(=O)NCC(N)=O)c1	-165.6	-166.9
CC(=O)Oc1cccc(C(O)=NCC(N)=O)c1	CC(=O)Oc1cccc(C(=O)NCC(N)=O)c1	-48.6	-50.2
CC(=O)Oc1cccc(C(O)=NCC(=N)O)c1	CC(=O)Oc1cccc(C(=O)NCC(N)=O)c1	-108.8	-108.1
CSC(=N)C(O)NCC(F)(F)F	CSC(N)C(=O)NCC(F)(F)F	-77.7	-79.6
CSC(N)C(O)=NCC(F)(F)F	CSC(N)C(=O)NCC(F)(F)F	-52.2	-52.8
CSC(N)=C(O)NCC(F)(F)F	CSC(N)C(=O)NCC(F)(F)F	-76.2	-76.5
C=C(O)C=C(O)OCN	CC(=O)CC(=O)OCN	-120.6	-126.1
CC(O)=CC(=O)OCN	CC(=O)CC(=O)OCN	13.0	7.4
C=C(O)CC(=O)OCN	CC(=O)CC(=O)OCN	-38.1	-43.2
N=CC(O)c1cccc(C(F)(F)F)c1	NCC(=O)c1cccc(C(F)(F)F)c1	-34.0	-37.7
NC=C(O)c1cccc(C(F)(F)F)c1	NCC(=O)c1cccc(C(F)(F)F)c1	-24.4	-27.0
C=C(O)c1ccnc(Cl)c1	CC(=O)c1ccnc(Cl)c1	-44.7	-46.4